**Enthalpies of isomers (calculated, isolated molecules, 298.15 K)**

**C14H18O2 (±1.1 kJ/mol)**

isomer	relative enthalpy (kJ/mol)
C=C[C@H](CC)OC/C=C\Oc1ccccc1	0.0
C=C[C@H](CC)OC/C=C/Oc1ccccc1	3.2

**C10H14N2O2 (±3 kJ/mol)**

isomer	relative enthalpy (kJ/mol)
CO[C@H](N)C(=O)NCc1ccccc1	0.0
COc1cncc([C@H](C)NC(C)=O)c1	5.0
CC(C)CNc1cccc([N+](=O)[O-])c1	245.2

**C12H14F2N4O (±3 kJ/mol)**

isomer	relative enthalpy (kJ/mol)
CC(C)c1[nH]ncc1C(=O)Nc1ccn(C(F)F)c1	0.0
Cc1c([C@H](C)CC(N)=O)nnc(C(C)(F)F)c1C#N	3.5
C/C(=N/c1ccc(CN)cc1)NC(=O)[C@]1(F)N[C@H]1F	92.1
NN(c1ccccc1CCCc1conn1)C(F)F	233.9